**Vibrations of CC(=O)OCC(=O)c1cccc(C(N)=O)c1, C11H11NO4 (calculated, gas phase, harmonic)**

Vibrational wavenumbers, cm⁻¹: 26, 35, 48, 70, 76, 108, 133, 144, 177, 219, 272, 292, 341, 369, 375, 418, 427, 442, 483, 523, 581, 594, 609, 626, 650, 691, 707, 731, 777, 841, 855, 875, 941, 971, 990, 1018, 1018, 1021, 1074, 1086, 1087, 1098, 1119, 1161, 1182, 1256, 1274, 1322, 1344, 1362, 1376, 1400, 1416, 1455, 1478, 1486, 1498, 1529, 1632, 1640, 1662, 1748, 1754, 1782, 3067, 3089, 3144, 3162, 3184, 3194, 3208, 3215, 3230, 3584, 3719
Zero-point energy: 130.8 kcal/mol
Entropy at 298.15 K (vibrations below 60 cm^-1 counted as 60): 522.0 J/(mol K)
Rotational constants (GHz): 0.646, 0.459, 0.306